Geometry, calculated (isolated molecules, Å, at the energy minimum)

21
C6H11NO3
H -0.8216 1.2079 2.2208
H -2.6111 -2.5139 -1.9624
H 1.9450 1.9257 2.5674
H -0.7414 1.9271 0.6049
H -0.8264 0.3505 -1.4384
O -2.3431 -1.6495 -1.6261
H 1.3702 -1.3297 -0.1537
H 2.6290 0.7967 0.0069
H -0.8111 -1.0626 1.2541
H 1.4596 -0.5613 -1.7289
H 1.2637 1.6888 -0.6795
C 1.5449 0.8116 -0.0800
C -0.4819 -0.4587 -0.7877
N 0.9918 0.9277 1.2646
O 1.4685 2.1868 1.7765
O -0.3974 -2.7536 -1.5432
C -1.0553 -0.2134 0.6125
C 1.0380 -0.4656 -0.7290
H -2.1396 -0.1232 0.5696
C -0.4597 1.0519 1.2067
C -1.0223 -1.7431 -1.3549
SMILES: O=C(O)C1CCN(O)CC1